Effects of one substituent (calculated, gas phase, 298.15 K, ±3 kJ/mol):

**Bond dissociation enthalpy**

{"substituent": "H", "molecule": "c1ccc(Cc2ccncn2)cc1", "product": "[c]1cncnc1Cc1ccccc1 + [H]", "bond_dissociation_enthalpy_kj_per_mol": 476.7}
{"substituent": "tert-butyl", "molecule": "CC(C)(C)c1nccc(Cc2ccccc2)n1", "product": "CC(C)(C)c1nc[c]c(Cc2ccccc2)n1 + [H]", "bond_dissociation_enthalpy_kj_per_mol": 478.2}
{"substituent": "acetyl", "molecule": "CC(=O)c1nccc(Cc2ccccc2)n1", "product": "CC(=O)c1nc[c]c(Cc2ccccc2)n1 + [H]", "bond_dissociation_enthalpy_kj_per_mol": 478.3}
{"substituent": "methoxycarbonyl", "molecule": "COC(=O)c1nccc(Cc2ccccc2)n1", "product": "COC(=O)c1nc[c]c(Cc2ccccc2)n1 + [H]", "bond_dissociation_enthalpy_kj_per_mol": 478.4}
{"substituent": "isopropyl", "molecule": "CC(C)c1nccc(Cc2ccccc2)n1", "product": "CC(C)c1nc[c]c(Cc2ccccc2)n1 + [H]", "bond_dissociation_enthalpy_kj_per_mol": 478.5}
{"substituent": "methyl", "molecule": "Cc1nccc(Cc2ccccc2)n1", "product": "Cc1nc[c]c(Cc2ccccc2)n1 + [H]", "bond_dissociation_enthalpy_kj_per_mol": 478.5}
{"substituent": "formyl", "molecule": "O=Cc1nccc(Cc2ccccc2)n1", "product": "O=Cc1nc[c]c(Cc2ccccc2)n1 + [H]", "bond_dissociation_enthalpy_kj_per_mol": 478.8}
{"substituent": "vinyl", "molecule": "C=Cc1nccc(Cc2ccccc2)n1", "product": "C=Cc1nc[c]c(Cc2ccccc2)n1 + [H]", "bond_dissociation_enthalpy_kj_per_mol": 478.9}
{"substituent": "ethyl", "molecule": "CCc1nccc(Cc2ccccc2)n1", "product": "CCc1nc[c]c(Cc2ccccc2)n1 + [H]", "bond_dissociation_enthalpy_kj_per_mol": 479.0}
{"substituent": "aminomethyl", "molecule": "NCc1nccc(Cc2ccccc2)n1", "product": "NCc1nc[c]c(Cc2ccccc2)n1 + [H]", "bond_dissociation_enthalpy_kj_per_mol": 479.1}
{"substituent": "carbamoyl", "molecule": "NC(=O)c1nccc(Cc2ccccc2)n1", "product": "NC(=O)c1nc[c]c(Cc2ccccc2)n1 + [H]", "bond_dissociation_enthalpy_kj_per_mol": 479.2}
{"substituent": "cyclopropyl", "molecule": "c1ccc(Cc2ccnc(C3CC3)n2)cc1", "product": "[c]1cnc(C2CC2)nc1Cc1ccccc1 + [H]", "bond_dissociation_enthalpy_kj_per_mol": 479.6}
{"substituent": "ethynyl", "molecule": "C#Cc1nccc(Cc2ccccc2)n1", "product": "C#Cc1nc[c]c(Cc2ccccc2)n1 + [H]", "bond_dissociation_enthalpy_kj_per_mol": 480.3}
{"substituent": "trifluoromethyl", "molecule": "FC(F)(F)c1nccc(Cc2ccccc2)n1", "product": "FC(F)(F)c1nc[c]c(Cc2ccccc2)n1 + [H]", "bond_dissociation_enthalpy_kj_per_mol": 480.4}
{"substituent": "methylsulfonyl", "molecule": "CS(=O)(=O)c1nccc(Cc2ccccc2)n1", "product": "CS(=O)(=O)c1nc[c]c(Cc2ccccc2)n1 + [H]", "bond_dissociation_enthalpy_kj_per_mol": 480.4}
{"substituent": "cyano", "molecule": "N#Cc1nccc(Cc2ccccc2)n1", "product": "N#Cc1nc[c]c(Cc2ccccc2)n1 + [H]", "bond_dissociation_enthalpy_kj_per_mol": 480.5}
{"substituent": "methylthio", "molecule": "CSc1nccc(Cc2ccccc2)n1", "product": "CSc1nc[c]c(Cc2ccccc2)n1 + [H]", "bond_dissociation_enthalpy_kj_per_mol": 480.9}
{"substituent": "mercapto", "molecule": "Sc1nccc(Cc2ccccc2)n1", "product": "Sc1nc[c]c(Cc2ccccc2)n1 + [H]", "bond_dissociation_enthalpy_kj_per_mol": 481.1}
{"substituent": "bromo", "molecule": "Brc1nccc(Cc2ccccc2)n1", "product": "Brc1nc[c]c(Cc2ccccc2)n1 + [H]", "bond_dissociation_enthalpy_kj_per_mol": 481.2}
{"substituent": "carboxy", "molecule": "O=C(O)c1nccc(Cc2ccccc2)n1", "product": "O=C(O)c1nc[c]c(Cc2ccccc2)n1 + [H]", "bond_dissociation_enthalpy_kj_per_mol": 481.6}
{"substituent": "hydroxymethyl", "molecule": "OCc1nccc(Cc2ccccc2)n1", "product": "OCc1nc[c]c(Cc2ccccc2)n1 + [H]", "bond_dissociation_enthalpy_kj_per_mol": 482.0}
{"substituent": "chloro", "molecule": "Clc1nccc(Cc2ccccc2)n1", "product": "Clc1nc[c]c(Cc2ccccc2)n1 + [H]", "bond_dissociation_enthalpy_kj_per_mol": 482.1}
{"substituent": "acetamido", "molecule": "CC(=O)Nc1nccc(Cc2ccccc2)n1", "product": "CC(=O)Nc1nc[c]c(Cc2ccccc2)n1 + [H]", "bond_dissociation_enthalpy_kj_per_mol": 482.6}
{"substituent": "nitro", "molecule": "O=[N+]([O-])c1nccc(Cc2ccccc2)n1", "product": "O=[N+]([O-])c1nc[c]c(Cc2ccccc2)n1 + [H]", "bond_dissociation_enthalpy_kj_per_mol": 483.1}
{"substituent": "acetoxy", "molecule": "CC(=O)Oc1nccc(Cc2ccccc2)n1", "product": "CC(=O)Oc1nc[c]c(Cc2ccccc2)n1 + [H]", "bond_dissociation_enthalpy_kj_per_mol": 483.3}
{"substituent": "dimethylamino", "molecule": "CN(C)c1nccc(Cc2ccccc2)n1", "product": "CN(C)c1nc[c]c(Cc2ccccc2)n1 + [H]", "bond_dissociation_enthalpy_kj_per_mol": 483.4}
{"substituent": "methoxy", "molecule": "COc1nccc(Cc2ccccc2)n1", "product": "COc1nc[c]c(Cc2ccccc2)n1 + [H]", "bond_dissociation_enthalpy_kj_per_mol": 483.9}
{"substituent": "amino", "molecule": "Nc1nccc(Cc2ccccc2)n1", "product": "Nc1nc[c]c(Cc2ccccc2)n1 + [H]", "bond_dissociation_enthalpy_kj_per_mol": 484.0}
{"substituent": "hydroxy", "molecule": "Oc1nccc(Cc2ccccc2)n1", "product": "Oc1nc[c]c(Cc2ccccc2)n1 + [H]", "bond_dissociation_enthalpy_kj_per_mol": 484.5}
{"substituent": "fluoro", "molecule": "Fc1nccc(Cc2ccccc2)n1", "product": "Fc1nc[c]c(Cc2ccccc2)n1 + [H]", "bond_dissociation_enthalpy_kj_per_mol": 484.8}

**Deprotonation enthalpy**

{"substituent": "nitro", "molecule": "N#Cc1cccc(C(=O)OC[N+](=O)[O-])c1", "product": "N#Cc1cccc(C(=O)O[CH-][N+](=O)[O-])c1", "deprotonation_enthalpy_kj_per_mol": 1440.6}
{"substituent": "formyl", "molecule": "N#Cc1cccc(C(=O)OCC=O)c1", "product": "N#Cc1cccc(C(=O)O[CH-]C=O)c1", "deprotonation_enthalpy_kj_per_mol": 1450.5}
{"substituent": "acetyl", "molecule": "CC(=O)COC(=O)c1cccc(C#N)c1", "product": "CC(=O)[CH-]OC(=O)c1cccc(C#N)c1", "deprotonation_enthalpy_kj_per_mol": 1464.8}
{"substituent": "carboxy", "molecule": "N#Cc1cccc(C(=O)OCC(=O)O)c1", "product": "N#Cc1cccc(C(=O)O[CH-]C(=O)O)c1", "deprotonation_enthalpy_kj_per_mol": 1476.1}
{"substituent": "methylsulfonyl", "molecule": "CS(=O)(=O)COC(=O)c1cccc(C#N)c1", "product": "CS(=O)(=O)[CH-]OC(=O)c1cccc(C#N)c1", "deprotonation_enthalpy_kj_per_mol": 1478.5}
{"substituent": "cyano", "molecule": "N#CCOC(=O)c1cccc(C#N)c1", "product": "N#C[CH-]OC(=O)c1cccc(C#N)c1", "deprotonation_enthalpy_kj_per_mol": 1480.7}
{"substituent": "methoxycarbonyl", "molecule": "COC(=O)COC(=O)c1cccc(C#N)c1", "product": "COC(=O)[CH-]OC(=O)c1cccc(C#N)c1", "deprotonation_enthalpy_kj_per_mol": 1489.1}
{"substituent": "carbamoyl", "molecule": "N#Cc1cccc(C(=O)OCC(N)=O)c1", "product": "N#Cc1cccc(C(=O)O[CH-]C(N)=O)c1", "deprotonation_enthalpy_kj_per_mol": 1500.1}